Effects of one substituent (computed, isolated molecules, 298.15 K, machine-learned potential, ±3 kJ/mol):

Addition of methanol to the carbonyl group with CO:

substituent: molecule; product; reaction enthalpy (kJ/mol)
methoxy: COC(C)CC=O; COC(C)CC(O)OC; -62
trifluoromethoxy: CC(CC=O)OC(F)(F)F; COC(O)CC(C)OC(F)(F)F; -56
4-cyanophenyl: CC(CC=O)c1ccc(C#N)cc1; COC(O)CC(C)c1ccc(C#N)cc1; -54
phenyl: CC(CC=O)c1ccccc1; COC(O)CC(C)c1ccccc1; -54
ethynyl: C#CC(C)CC=O; C#CC(C)CC(O)OC; -53
2-thienyl: CC(CC=O)c1cccs1; COC(O)CC(C)c1cccs1; -53
4-(trifluoromethyl)phenyl: CC(CC=O)c1ccc(C(F)(F)F)cc1; COC(O)CC(C)c1ccc(C(F)(F)F)cc1; -52
4-aminophenyl: CC(CC=O)c1ccc(N)cc1; COC(O)CC(C)c1ccc(N)cc1; -52
carboxymethyl: CC(CC=O)CC(=O)O; COC(O)CC(C)CC(=O)O; -47
fluoromethyl: CC(CF)CC=O; COC(O)CC(C)CF; -47
benzyl: CC(CC=O)Cc1ccccc1; COC(O)CC(C)Cc1ccccc1; -46
cyclobutyl: CC(CC=O)C1CCC1; COC(O)CC(C)C1CCC1; -45

Bond dissociation enthalpy:

substituent: molecule; product; bond dissociation enthalpy (kJ/mol)
formyl: O=CC1=CC(S)C1; O=CC1=C[C](S)C1 + [H]; 338
2-furyl: SC1C=C(c2ccco2)C1; S[C]1C=C(c2ccco2)C1 + [H]; 344
difluoromethyl: FC(F)C1=CC(S)C1; FC(F)C1=C[C](S)C1 + [H]; 363
chloromethyl: SC1C=C(CCl)C1; S[C]1C=C(CCl)C1 + [H]; 363
H: SC1C=CC1; S[C]1C=CC1 + [H]; 365
ethyl: CCC1=CC(S)C1; CCC1=C[C](S)C1 + [H]; 369
trifluoromethoxy: FC(F)(F)OC1=CC(S)C1; FC(F)(F)OC1=C[C](S)C1 + [H]; 378

substituent: molecule; product; bond dissociation enthalpy (kJ/mol)
H: Fc1ccc(Cc2ccccc2)cc1; Fc1ccc(Cc2c[c]ccc2)cc1 + [H]; 471
acetoxy: CC(=O)OC(c1ccccc1)c1ccc(F)cc1; CC(=O)OC(c1c[c]ccc1)c1ccc(F)cc1 + [H]; 471
methoxycarbonyl: COC(=O)C(c1ccccc1)c1ccc(F)cc1; COC(=O)C(c1c[c]ccc1)c1ccc(F)cc1 + [H]; 471
carboxy: O=C(O)C(c1ccccc1)c1ccc(F)cc1; O=C(O)C(c1c[c]ccc1)c1ccc(F)cc1 + [H]; 471
fluoromethyl: FCC(c1ccccc1)c1ccc(F)cc1; FCC(c1c[c]ccc1)c1ccc(F)cc1 + [H]; 472
methylsulfonyl: CS(=O)(=O)C(c1ccccc1)c1ccc(F)cc1; CS(=O)(=O)C(c1c[c]ccc1)c1ccc(F)cc1 + [H]; 472